Reaction enthalpies from bond strengths (computed, isolated molecules, 298.15 K, bond dissociation enthalpies in kJ/mol, ±2 kJ/mol):

C[Si](C)(C)C=CC=N + S → N=CS + C=C[Si](C)(C)C; broken C-C in C[Si](C)(C)C=CC=N 415.4, S-H in S 380.5; formed C-S in N=CS 320.1, C-H in C=C[Si](C)(C)C 447.7; ΔH 795.9 - 767.8 = 28.1 kJ/mol

CC(C)C1CC1 + ClCl → CC(Cl)C1CC1 + CCl; broken C-C in CC(C)C1CC1 363.7, Cl-Cl in ClCl 242.0; formed C-Cl in CC(Cl)C1CC1 350.9, C-Cl in CCl 349.7; ΔH 605.7 - 700.6 = -94.9 kJ/mol

NN1CCOC(CO)C1 + CCl → CCO + NN1CCOC(Cl)C1; broken C-C in NN1CCOC(CO)C1 363.8, C-Cl in CCl 349.7; formed C-C in CCO 363.9, C-Cl in NN1CCOC(Cl)C1 350.9; ΔH 713.5 - 714.8 = -1.3 kJ/mol